Conformers of C1CC[C@@]23CC[C@H]2CCC[C@H]3C1, calculated (gas phase, atoms numbered as in the SMILES, hydrogens last, machine-learned potential, ±0.1 kcal/mol)

conformer: shape | energy above the lowest (kcal/mol)
- 1: C5 on C4 axial; C7 on C4 equatorial; C10 on C11 axial; C3 on C4 axial; C5 on C4 equatorial; C6 on C7 equatorial; C12 on C11 equatorial | 0.00
- 2: differs in other angles | 6.82